Reaction enthalpies from bond strengths (computed, gas phase, 298.15 K, bond dissociation enthalpies in kcal/mol, ±0.5 kcal/mol)

SN1CCOCC1 + hydrogen bromide (Br) → SN1CCOC(Br)C1 + hydrogen ([H][H]); broken C-H in SN1CCOCC1 97.2, Br-H in hydrogen bromide (Br) 87.2; formed C-Br in SN1CCOC(Br)C1 67.8, H-H in hydrogen ([H][H]) 104.1; ΔH 184.4 - 171.9 = 12.5 kcal/mol